Computed isomers (gas phase, 298.15 K)

C17H21N5OS (±1.4 kJ/mol)

{"isomer": "C/C=C/c1ccc(/C=C\\[C@H]2C[C@H](SC)N2)cc1NCc1nnno1", "enthalpy_above_the_lowest_of_these_kj_per_mol": 5}
{"isomer": "C/C=C/c1ccc(/C=C/[C@H]2C[C@H](SC)N2)cc1NCc1nnno1", "enthalpy_above_the_lowest_of_these_kj_per_mol": 2}
{"isomer": "C/C=C/c1ccc(/C=C/[C@H]2C[C@@H](SC)N2)cc1NCc1nnno1", "enthalpy_above_the_lowest_of_these_kj_per_mol": 0}
{"isomer": "C/C=C/c1ccc(/C=C\\[C@H]2C[C@@H](SC)N2)cc1NCc1nnno1", "enthalpy_above_the_lowest_of_these_kj_per_mol": 0}

C15H21ClN2O2 (±4 kJ/mol)

{"isomer": "CC(C)(C)c1cc(C=O)c(NC[C@H]2CCO[C@H]2Cl)cn1", "enthalpy_above_the_lowest_of_these_kj_per_mol": 47}
{"isomer": "CCOc1ccc([C@H](C(N)=O)[C@@H]2CCCNC2)c(Cl)c1", "enthalpy_above_the_lowest_of_these_kj_per_mol": 0}

C8H10O3Si (±0.9 kJ/mol)

{"isomer": "O=C(/C=C(/O)[SiH3])Cc1ccco1", "enthalpy_above_the_lowest_of_these_kj_per_mol": 16}
{"isomer": "O=C(/C=C(\\O)[SiH3])Cc1ccco1", "enthalpy_above_the_lowest_of_these_kj_per_mol": 0}

C6H11NO2 (±0.8 kJ/mol)

{"isomer": "CO/C=C\\N(C)CC=O", "enthalpy_above_the_lowest_of_these_kj_per_mol": 2}
{"isomer": "CO/C=C/N(C)CC=O", "enthalpy_above_the_lowest_of_these_kj_per_mol": 0}

C12H11NO5 (±3 kJ/mol)

{"isomer": "O=C(CCC(=O)[C@H]1CO1)c1ccc([N+](=O)[O-])cc1", "enthalpy_above_the_lowest_of_these_kj_per_mol": 500}
{"isomer": "CC(=O)CC(=O)CC(=O)c1ccc([N+](=O)[O-])cc1", "enthalpy_above_the_lowest_of_these_kj_per_mol": 388}
{"isomer": "O=C(O)COc1conc1COc1ccccc1", "enthalpy_above_the_lowest_of_these_kj_per_mol": 327}
{"isomer": "O=C(O)[C@H]1CC[C@@H](c2ccc([N+](=O)[O-])cc2)C1=O", "enthalpy_above_the_lowest_of_these_kj_per_mol": 314}
{"isomer": "COC(=O)COC(=O)OCc1ccc(C#N)cc1", "enthalpy_above_the_lowest_of_these_kj_per_mol": 114}
{"isomer": "COc1ccc([C@H]2C(=O)NC(=O)[C@@H]2C(=O)O)cc1", "enthalpy_above_the_lowest_of_these_kj_per_mol": 13}
{"isomer": "O=C(O)C[C@H]1C(=O)NC(=O)[C@@H]1Oc1ccccc1", "enthalpy_above_the_lowest_of_these_kj_per_mol": 6}
{"isomer": "CC(=O)OC(=O)[C@H]1Cc2cc(C(=O)O)ccc2N1", "enthalpy_above_the_lowest_of_these_kj_per_mol": 0}

C17H21N5O2 (±1.4 kJ/mol)

{"isomer": "CC(=O)Nc1ccnc2nncc(O[C@]34CCCC[C@@H]3CNC4)c12", "enthalpy_above_the_lowest_of_these_kj_per_mol": 11}
{"isomer": "CC(=O)Nc1ccnc2nncc(O[C@]34CCCC[C@H]3CNC4)c12", "enthalpy_above_the_lowest_of_these_kj_per_mol": 0}